Bond dissociation enthalpy by substituent, computed (gas phase, 298.15 K, from a machine-learned potential, ±0.6 kcal/mol):

substituent	molecule	product	bond dissociation enthalpy (kcal/mol)
amino	Nc1ccc2nc(F)[nH]c2c1	Nc1ccc2c(c1)[N]C(F)=N2 + [H]	85.9
methoxy	COc1ccc2nc(F)[nH]c2c1	COc1ccc2c(c1)[N]C(F)=N2 + [H]	89.1
hydroxy	Oc1ccc2nc(F)[nH]c2c1	Oc1ccc2c(c1)[N]C(F)=N2 + [H]	90.2
mercapto	Fc1nc2ccc(S)cc2[nH]1	FC1=Nc2ccc(S)cc2[N]1 + [H]	91.3
methyl	Cc1ccc2nc(F)[nH]c2c1	Cc1ccc2c(c1)[N]C(F)=N2 + [H]	93.5
tert-butyl	CC(C)(C)c1ccc2nc(F)[nH]c2c1	CC(C)(C)c1ccc2c(c1)[N]C(F)=N2 + [H]	93.8
acetoxy	CC(=O)Oc1ccc2nc(F)[nH]c2c1	CC(=O)Oc1ccc2c(c1)[N]C(F)=N2 + [H]	94.3
hydroxymethyl	OCc1ccc2nc(F)[nH]c2c1	OCc1ccc2c(c1)[N]C(F)=N2 + [H]	95.0
bromo	Fc1nc2ccc(Br)cc2[nH]1	FC1=Nc2ccc(Br)cc2[N]1 + [H]	95.0
methoxycarbonyl	COC(=O)c1ccc2nc(F)[nH]c2c1	COC(=O)c1ccc2c(c1)[N]C(F)=N2 + [H]	97.1
cyano	N#Cc1ccc2nc(F)[nH]c2c1	N#Cc1ccc2c(c1)[N]C(F)=N2 + [H]	98.7
nitro	O=[N+]([O-])c1ccc2nc(F)[nH]c2c1	O=[N+]([O-])c1ccc2c(c1)[N]C(F)=N2 + [H]	99.2